**Enthalpies of homolysis, computed (gas phase, 298.15 K, ±2 kJ/mol)**

**CC#CCC(=O)OC**

bond	radicals formed	enthalpy of homolysis (kJ/mol)
C-C	[CH3] + [C]#CCC(=O)OC	528
C-C	[C]#CC + [CH2]C(=O)OC	495
C-C	[CH2]C#CC + CO[C]=O	334
C-O	CC#CC[C]=O + C[O]	418
C-O	CC#CCC([O])=O + [CH3]	365
C-H	[CH2]C#CCC(=O)OC + [H]	382
C-H	CC#C[CH]C(=O)OC + [H]	353
C-H	[CH2]OC(=O)CC#CC + [H]	416

**CC#CCC(=O)OCCO**

bond	radicals formed	enthalpy of homolysis (kJ/mol)
C-C	[CH3] + [C]#CCC(=O)OCCO	529
C-C	[C]#CC + [CH2]C(=O)OCCO	496
C-C	[CH2]C#CC + O=[C]OCCO	336
C-O	CC#CC[C]=O + [O]CCO	417
C-O	CC#CCC([O])=O + [CH2]CO	378
C-C	[CH2]OC(=O)CC#CC + [CH2]O	367
C-O	[CH2]COC(=O)CC#CC + [OH]	401
C-H	[CH2]C#CCC(=O)OCCO + [H]	385
C-H	CC#C[CH]C(=O)OCCO + [H]	353
C-H	CC#CCC(=O)O[CH]CO + [H]	416
C-H	CC#CCC(=O)OC[CH]O + [H]	384
O-H	CC#CCC(=O)OCC[O] + [H]	447

**CC#CCOC(=O)COC**

bond	radicals formed	enthalpy of homolysis (kJ/mol)
C-C	[CH3] + [C]#CCOC(=O)COC	529
C-C	[C]#CC + [CH2]OC(=O)COC	507
C-O	[CH2]C#CC + COCC([O])=O	317
C-O	CC#CC[O] + COC[C]=O	414
C-C	CC#CCO[C]=O + [CH2]OC	366
C-O	[CH2]C(=O)OCC#CC + C[O]	331
C-O	CC#CCOC(=O)C[O] + [CH3]	356
C-H	[CH2]C#CCOC(=O)COC + [H]	383
C-H	CC#C[CH]OC(=O)COC + [H]	365
C-H	CC#CCOC(=O)[CH]OC + [H]	368
C-H	[CH2]OCC(=O)OCC#CC + [H]	407

**CC#CCOC(=O)C[SiH3]**

bond	radicals formed	enthalpy of homolysis (kJ/mol)
C-C	[CH3] + [C]#CCOC(=O)C[SiH3]	529
C-C	[C]#CC + [CH2]OC(=O)C[SiH3]	507
C-O	[CH2]C#CC + [O]C(=O)C[SiH3]	312
C-O	CC#CC[O] + O=[C]C[SiH3]	417
C-C	CC#CCO[C]=O + [CH2][SiH3]	387
C-Si	[CH2]C(=O)OCC#CC + [SiH3]	351
C-H	[CH2]C#CCOC(=O)C[SiH3] + [H]	382
C-H	CC#C[CH]OC(=O)C[SiH3] + [H]	365
C-H	CC#CCOC(=O)[CH][SiH3] + [H]	403
Si-H	CC#CCOC(=O)C[SiH2] + [H]	389

**CC#CCOC(=O)Cc1ccc(OC)cc1**

bond	radicals formed	enthalpy of homolysis (kJ/mol)
C-C	[CH3] + [C]#CCOC(=O)Cc1ccc(OC)cc1	530
C-C	[C]#CC + [CH2]OC(=O)Cc1ccc(OC)cc1	507
C-O	[CH2]C#CC + COc1ccc(CC([O])=O)cc1	312
C-O	CC#CC[O] + COc1ccc(C[C]=O)cc1	418
C-C	CC#CCO[C]=O + [CH2]c1ccc(OC)cc1	337
C-C	[CH2]C(=O)OCC#CC + COc1cc[c]cc1	416
C-O	CC#CCOC(=O)Cc1cc[c]cc1 + C[O]	426
C-O	CC#CCOC(=O)Cc1ccc([O])cc1 + [CH3]	270
C-H	[CH2]C#CCOC(=O)Cc1ccc(OC)cc1 + [H]	382
C-H	CC#C[CH]OC(=O)Cc1ccc(OC)cc1 + [H]	366
C-H	CC#CCOC(=O)[CH]c1ccc(OC)cc1 + [H]	346
C-H	CC#CCOC(=O)Cc1[c]cc(OC)cc1 + [H]	472
C-H	CC#CCOC(=O)Cc1c[c]c(OC)cc1 + [H]	471
C-H	[CH2]Oc1ccc(CC(=O)OCC#CC)cc1 + [H]	408

**CC(=O)CC(=O)OCC#N**

bond	radicals formed	enthalpy of homolysis (kJ/mol)
C-C	[CH3] + N#CCOC(=O)C[C]=O	360
C-C	C[C]=O + [CH2]C(=O)OCC#N	327
C-C	[CH2]C(C)=O + N#CCO[C]=O	369
C-O	CC(=O)C[C]=O + N#CC[O]	419
C-O	CC(=O)CC([O])=O + [CH2]C#N	324
C-C	[CH2]OC(=O)CC(C)=O + [C]#N	480
C-H	[CH2]C(=O)CC(=O)OCC#N + [H]	404
C-H	CC(=O)[CH]C(=O)OCC#N + [H]	389
C-H	CC(=O)CC(=O)O[CH]C#N + [H]	380

**CC(=O)CC(=O)OCC(=O)O**

bond	radicals formed	enthalpy of homolysis (kJ/mol)
C-C	[CH3] + O=[C]CC(=O)OCC(=O)O	361
C-C	C[C]=O + [CH2]C(=O)OCC(=O)O	331
C-C	[CH2]C(C)=O + O=[C]OCC(=O)O	371
C-O	CC(=O)C[C]=O + [O]CC(=O)O	425
C-O	CC(=O)CC([O])=O + [CH2]C(=O)O	354
C-C	[CH2]OC(=O)CC(C)=O + O=[C]O	381
C-O	CC(=O)CC(=O)OC[C]=O + [OH]	459
C-H	[CH2]C(=O)CC(=O)OCC(=O)O + [H]	403
C-H	CC(=O)[CH]C(=O)OCC(=O)O + [H]	390
C-H	CC(=O)CC(=O)O[CH]C(=O)O + [H]	396
O-H	CC(=O)CC(=O)OCC([O])=O + [H]	469

**CC(=O)CC(=O)OCC(N)=O**

bond	radicals formed	enthalpy of homolysis (kJ/mol)
C-C	[CH3] + NC(=O)COC(=O)C[C]=O	366
C-C	C[C]=O + [CH2]C(=O)OCC(N)=O	341
C-C	[CH2]C(C)=O + NC(=O)CO[C]=O	376
C-O	CC(=O)C[C]=O + NC(=O)C[O]	423
C-O	CC(=O)CC([O])=O + [CH2]C(N)=O	373
C-C	[CH2]OC(=O)CC(C)=O + N[C]=O	374
C-N	CC(=O)CC(=O)OC[C]=O + [NH2]	431
C-H	[CH2]C(=O)CC(=O)OCC(N)=O + [H]	404
C-H	CC(=O)[CH]C(=O)OCC(N)=O + [H]	400
C-H	CC(=O)CC(=O)O[CH]C(N)=O + [H]	405
N-H	CC(=O)CC(=O)OCC([NH])=O + [H]	485